## Calculated conformers (isolated molecules, atoms numbered as in the SMILES, hydrogens last, ±0.1 kcal/mol)

### C[P@@](CCO)[C@H]1[C@@H](C#N)[C@@H]1NS(=O)(=O)c1cc(S(N)(=O)=O)ccn1

conformer: shape | ΔE (kcal/mol)
1: C1-P2-C3-C4 -100°; P2-C3-C4-O5 -57°; C3-C4-O5-H32 53°; C1-P2-C6-C7 86°; C7-C10-N11-S12 -142°; hydrogen bond N19-H···O5 1.86 Å | 0.00
2: C1-P2-C3-C4 -76°; P2-C3-C4-O5 -177°; C3-C4-O5-H32 -179°; C1-P2-C6-C7 87°; C7-C10-N11-S12 -146°; hydrogen bond N19-H···O5 1.91 Å | 3.79
3: C1-P2-C3-C4 -105°; P2-C3-C4-O5 -62°; C3-C4-O5-H32 61°; C1-P2-C6-C7 76°; C7-C10-N11-S12 -53°; hydrogen bond N19-H···O5 1.89 Å | 7.65
4: C1-P2-C3-C4 61°; P2-C3-C4-O5 78°; C3-C4-O5-H32 170°; C1-P2-C6-C7 105°; C7-C10-N11-S12 84° | 8.19
5: C1-P2-C3-C4 -166°; P2-C3-C4-O5 -57°; C3-C4-O5-H32 92°; C1-P2-C6-C7 -50°; C7-C10-N11-S12 -133° | 8.31

### N#Cc1ccc(CC(=O)CCF)cc1

1: C5-C6-C7-C8 110°; C6-C7-C8-O9 112°; C7-C8-C10-C11 -101°; C8-C10-C11-F12 63° | 0.00
2: C5-C6-C7-C8 108°; C6-C7-C8-O9 118°; C7-C8-C10-C11 -93°; C8-C10-C11-F12 65° | 0.06
3: C5-C6-C7-C8 -56°; C6-C7-C8-O9 110°; C7-C8-C10-C11 146°; C8-C10-C11-F12 -69° | 0.08
4: C5-C6-C7-C8 75°; C6-C7-C8-O9 -123°; C7-C8-C10-C11 81°; C8-C10-C11-F12 -68° | 0.16

### CC(=O)CCO[SiH2]c1ccco1

1: C1-C2-C4-C5 -153°; C2-C4-C5-O6 69°; C4-C5-O6-Si7 -143°; C5-O6-Si7-C8 -57°; O6-Si7-C8-C9 120° | 0.00
2: C1-C2-C4-C5 177°; C2-C4-C5-O6 -177°; C4-C5-O6-Si7 -99°; C5-O6-Si7-C8 61°; O6-Si7-C8-C9 102° | 0.34
3: C1-C2-C4-C5 -175°; C2-C4-C5-O6 180°; C4-C5-O6-Si7 -168°; C5-O6-Si7-C8 -57°; O6-Si7-C8-C9 112° | 0.37
4: C1-C2-C4-C5 -110°; C2-C4-C5-O6 63°; C4-C5-O6-Si7 -177°; C5-O6-Si7-C8 -59°; O6-Si7-C8-C9 -101° | 0.50
5: C1-C2-C4-C5 -178°; C2-C4-C5-O6 -179°; C4-C5-O6-Si7 -179°; C5-O6-Si7-C8 65°; O6-Si7-C8-C9 106° | 0.66

### CC(C)CSC(=O)CS

1: C1-C2-C4-S5 -66°; C2-C4-S5-C6 -82°; C4-S5-C6-O7 -3°; S5-C6-C8-S9 -113°; C6-C8-S9-H21 -55° | 0.00
2: C1-C2-C4-S5 66°; C2-C4-S5-C6 82°; C4-S5-C6-O7 0°; S5-C6-C8-S9 -117°; C6-C8-S9-H21 -55° | 0.17
3: C1-C2-C4-S5 -173°; C2-C4-S5-C6 -100°; C4-S5-C6-O7 0°; S5-C6-C8-S9 118°; C6-C8-S9-H21 55° | 0.48
4: C1-C2-C4-S5 63°; C2-C4-S5-C6 -101°; C4-S5-C6-O7 1°; S5-C6-C8-S9 117°; C6-C8-S9-H21 55° | 0.56
5: C1-C2-C4-S5 -63°; C2-C4-S5-C6 97°; C4-S5-C6-O7 5°; S5-C6-C8-S9 86°; C6-C8-S9-H21 -69° | 0.78

### CS(=O)(=O)CC[C@@H](Br)c1ccc(Cl)cc1

1: C1-S2-C5-C6 -174°; S2-C5-C6-C7 -71°; C5-C6-C7-Br8 -180°; C6-C7-C9-C10 -63° | 0.00
2: C1-S2-C5-C6 -180°; S2-C5-C6-C7 77°; C5-C6-C7-Br8 63°; C6-C7-C9-C10 -62° | 0.53
3: C1-S2-C5-C6 -97°; S2-C5-C6-C7 63°; C5-C6-C7-Br8 59°; C6-C7-C9-C10 -61° | 1.14
4: C1-S2-C5-C6 176°; S2-C5-C6-C7 178°; C5-C6-C7-Br8 62°; C6-C7-C9-C10 -52° | 1.30
5: C1-S2-C5-C6 -178°; S2-C5-C6-C7 179°; C5-C6-C7-Br8 178°; C6-C7-C9-C10 128° | 1.42